Bond lengths and angles (calculated, gas phase, atoms numbered as in the SMILES, hydrogens last)

C1C[C@@H]2CCO[C@H]2O1:

bond	length (Å)
C1-C2	1.560
C2-C3	1.513
C3-C4	1.513
C4-C5	1.561
C5-O6	1.450
O6-C7	1.395
C7-O8	1.395
O8-C1	1.450
C7-C3	1.500

angle	value (degrees)
C2-C1-O8	108.1
C1-C2-C3	99.3
C2-C3-C4	132.2
C2-C3-C7	99.5
C4-C3-C7	99.5
C3-C4-C5	99.2
C4-C5-O6	108.1
C5-O6-C7	104.1
O6-C7-O8	116.5
O6-C7-C3	105.2
O8-C7-C3	105.2
C7-O8-C1	104.1

CC[C@H](Cl)CCc1ccc(Cl)cc1:

bond	length (Å)
C1-C2	1.520
C2-C3	1.517
C3-Cl4	1.807
C3-C5	1.517
C5-C6	1.531
C6-C7	1.505
C7:C8	1.394
C8:C9	1.391
C9:C10	1.387
C10-Cl11	1.732
C10:C12	1.389
C12:C13	1.389
C13:C7	1.396

angle	value (degrees)
C1-C2-C3	113.9
C2-C3-Cl4	109.6
C2-C3-C5	112.6
Cl4-C3-C5	109.3
C3-C5-C6	114.7
C5-C6-C7	112.3
C6-C7-C8	121.0
C6-C7-C13	120.6
C8-C7-C13	118.4
C7-C8-C9	121.2
C8-C9-C10	119.1
C9-C10-Cl11	119.6
C9-C10-C12	121.0
Cl11-C10-C12	119.4

CS(=O)(=O)[C@H]1C[C@H]([C@@H](O)c2ccns2)CCO[C@@H]1C(N)=O:

bond	length (Å)
C1-S2	1.762
S2=O3	1.438
S2=O4	1.441
S2-C5	1.806
C5-C6	1.531
C6-C7	1.534
C7-C8	1.539
C8-O9	1.420
C8-C10	1.500
C10:C11	1.370
C11:C12	1.416
C12:N13	1.319
N13:S14	1.646
C7-C15	1.522
C15-C16	1.513
C16-O17	1.432
O17-C18	1.406
C18-C19	1.526
C19-N20	1.342
C19=O21	1.220
C18-C5	1.549
S14:C10	1.709

angle	value (degrees)
C1-S2-O3	108.5
C1-S2-O4	108.0
C1-S2-C5	104.2
O3-S2-O4	119.0
O3-S2-C5	107.3
O4-S2-C5	108.8
S2-C5-C6	109.2
S2-C5-C18	111.5
C6-C5-C18	114.9
C5-C6-C7	115.9
C6-C7-C8	110.6
C6-C7-C15	112.8
C8-C7-C15	111.9
C7-C8-O9	110.7

CS(=O)(=O)[C@H]1C[C@@H]([C@H](O)c2ccns2)CCO[C@H]1C(N)=O:

bond	length (Å)
C1-S2	1.764
S2=O3	1.437
S2=O4	1.436
S2-C5	1.820
C5-C6	1.530
C6-C7	1.537
C7-C8	1.533
C8-O9	1.422
C8-C10	1.501
C10:C11	1.373
C11:C12	1.415
C12:N13	1.321
N13:S14	1.643
C7-C15	1.530
C15-C16	1.518
C16-O17	1.423
O17-C18	1.408
C18-C19	1.525
C19-N20	1.344
C19=O21	1.220
C18-C5	1.533
S14:C10	1.704

angle	value (degrees)
C1-S2-O3	108.5
C1-S2-O4	107.3
C1-S2-C5	104.6
O3-S2-O4	119.4
O3-S2-C5	108.1
O4-S2-C5	107.8
S2-C5-C6	108.0
S2-C5-C18	112.9
C6-C5-C18	112.2
C5-C6-C7	114.6
C6-C7-C8	108.6
C6-C7-C15	111.0
C8-C7-C15	111.0
C7-C8-O9	106.3

CS(=O)(=O)[C@H]1C[C@@H]([C@H](O)c2ccns2)CCO[C@@H]1C(N)=O:

bond	length (Å)
C1-S2	1.763
S2=O3	1.438
S2=O4	1.436
S2-C5	1.806
C5-C6	1.533
C6-C7	1.530
C7-C8	1.534
C8-O9	1.421
C8-C10	1.503
C10:C11	1.372
C11:C12	1.416
C12:N13	1.319
N13:S14	1.644
C7-C15	1.522
C15-C16	1.512
C16-O17	1.432
O17-C18	1.411
C18-C19	1.537
C19-N20	1.350
C19=O21	1.218
C18-C5	1.537
S14:C10	1.710

angle	value (degrees)
C1-S2-O3	108.1
C1-S2-O4	107.4
C1-S2-C5	107.0
O3-S2-O4	119.6
O3-S2-C5	107.4
O4-S2-C5	106.9
S2-C5-C6	104.9
S2-C5-C18	111.0
C6-C5-C18	114.0
C5-C6-C7	113.2
C6-C7-C8	109.9
C6-C7-C15	113.3
C8-C7-C15	111.9
C7-C8-O9	106.5

CCOCC(=O)N(C)COc1cnc[nH]1:

bond	length (Å)
C1-C2	1.507
C2-O3	1.425
O3-C4	1.405
C4-C5	1.527
C5=O6	1.220
C5-N7	1.369
N7-C8	1.454
N7-C9	1.433
C9-O10	1.426
O10-C11	1.352
C11:C12	1.367
C12:N13	1.386
N13:C14	1.306
C14:N15	1.368
N15:C11	1.368

angle	value (degrees)
C1-C2-O3	108.1
C2-O3-C4	112.0
O3-C4-C5	114.1
C4-C5-O6	120.2
C4-C5-N7	117.3
O6-C5-N7	122.5
C5-N7-C8	124.7
C5-N7-C9	119.3
C8-N7-C9	116.0
N7-C9-O10	111.6
C9-O10-C11	114.3
O10-C11-C12	135.5
O10-C11-N15	117.8
C12-C11-N15	106.7